Computed geometry (gas phase, Å, at the energy minimum)

19
C7H7NO4
O -1.29 -0.93 -1.06
C -1.53 -1.69 0.04
H 1.59 -0.59 0.49
C 0.80 -1.15 -0.01
C -0.02 -0.30 -0.98
C 0.60 3.29 -0.47
C -0.29 -1.64 0.94
H -0.50 -0.89 1.71
O -2.54 -2.28 0.22
H 0.84 3.28 0.59
O -0.96 1.37 0.46
O 0.65 1.96 -1.00
H 1.24 -1.99 -0.54
H -0.40 3.71 -0.61
H 1.33 3.86 -1.03
C -0.01 -2.92 1.58
C -0.19 1.10 -0.42
H 0.41 -0.26 -1.98
N 0.27 -3.92 2.08

Structure: COC(=O)[C@H]1C[C@H](C#N)C(=O)O1

19
C7H7NO4
H 1.78 0.71 -0.72
O -1.77 0.96 0.87
C -0.49 1.00 0.55
O 0.02 -1.58 1.82
H -3.27 1.86 1.88
N 0.73 -2.99 -2.94
H 0.83 0.27 -2.16
O 0.27 1.89 0.84
C 1.20 -2.31 -2.13
C -0.08 -0.23 -0.22
C 1.10 -0.03 -1.15
H -1.65 2.06 2.62
H -2.08 2.99 1.17
C 1.77 -1.41 -1.11
O 1.51 -1.93 0.19
H -0.95 -0.65 -0.73
H 2.85 -1.37 -1.24
C -2.22 2.05 1.69
C 0.43 -1.30 0.75

Structure: COC(=O)[C@H]1C[C@H](C#N)OC1=O

19
C7H7NO4
C -0.69 -1.36 0.04
O 1.93 -0.15 -0.23
H 2.19 2.88 -2.32
H 2.87 1.23 -2.24
C -0.46 0.11 -0.24
N -1.75 -3.35 2.73
O -0.55 1.87 1.47
C 2.32 2.00 -1.71
O 1.00 1.54 -1.39
C -0.83 0.78 1.08
H -0.98 -1.94 -0.83
H 2.86 2.25 -0.79
C 0.96 0.47 -0.61
C -1.77 -2.43 2.03
H 0.22 -1.78 0.47
O -1.59 -0.08 1.82
C -1.80 -1.30 1.10
H -1.14 0.51 -1.00
H -2.79 -1.26 0.64

Structure: COC(=O)[C@H]1C[C@@H](C#N)OC1=O

24
C8H10O6
C -0.88 -4.24 -1.04
C 0.52 1.12 1.20
H -1.06 -0.27 1.71
H 1.20 4.63 -0.69
H -0.37 5.21 -0.05
O 2.27 -1.67 0.29
C -0.66 0.22 0.83
H -0.32 4.03 -1.40
H -0.66 -4.65 -2.01
H 0.06 -0.51 -1.11
C 0.16 4.37 -0.48
H -1.94 -4.27 -0.84
O 0.12 3.33 0.51
C 1.44 -0.84 0.46
H -0.34 -4.78 -0.26
O 1.27 2.01 -0.90
C 0.01 -0.81 -0.06
C 0.72 2.19 0.15
O 1.66 0.27 1.22
H 0.42 1.58 2.18
O -0.42 -2.88 -1.09
O -1.16 -2.62 1.01
H -1.46 0.77 0.34
C -0.60 -2.19 0.04

Structure: COC(=O)[C@H]1C[C@H](C(=O)OC)OC1=O

24
C8H10O6
C -1.44 1.25 0.83
C -0.95 -0.60 -0.83
C 0.83 0.70 1.77
H -0.08 2.60 1.89
C -0.78 -2.32 -2.38
O -0.54 -1.32 0.04
H 2.99 -0.60 2.39
H -2.17 2.05 0.94
C -1.30 0.87 -0.63
H -2.16 1.10 -1.25
H 0.27 -2.47 -2.17
C -0.05 1.79 1.17
H -1.72 0.42 1.47
O 0.63 0.28 2.88
C -0.13 1.74 -1.12
O 0.22 1.94 -2.24
H -0.99 -2.46 -3.44
O 0.48 2.30 -0.05
O -1.16 -0.97 -2.09
H 1.86 -1.69 1.55
C 2.53 -0.84 1.43
H -1.37 -3.01 -1.78
O 1.78 0.29 0.95
H 3.28 -1.04 0.68

Structure: COC(=O)[C@H]1C[C@@H](C(=O)OC)OC1=O

30
C10H16O4
H -3.16 -1.48 -1.76
H -2.21 -1.68 1.18
H 4.18 2.27 1.28
C -2.12 -1.27 -1.53
H 5.53 1.11 1.17
O 3.74 0.34 0.66
H 0.04 -1.90 0.02
C 1.35 0.28 -1.34
H -2.61 -0.03 1.67
C -2.79 1.04 -0.87
H -2.33 1.46 -1.77
O 1.89 1.06 1.71
C -0.60 0.17 -0.10
O 0.05 0.63 -1.31
C -2.68 -0.75 0.86
H -1.63 -0.91 -2.44
H 0.28 -0.99 1.52
C -2.04 -0.22 -0.42
C 0.31 -0.94 0.44
C 4.50 1.25 1.47
H 4.36 1.02 2.52
H -1.65 -2.21 -1.23
C 2.42 0.38 0.87
H -0.60 1.01 0.60
H -3.74 -0.96 0.68
C 1.69 -0.53 -0.08
H 2.34 -1.35 -0.37
O 2.09 0.58 -2.23
H -3.83 0.80 -1.09
H -2.77 1.80 -0.09

Structure: COC(=O)[C@H]1C[C@H](C(C)(C)C)OC1=O